## Bonds broken and formed (calculated, isolated molecules, 298.15 K, bond dissociation enthalpies in kcal/mol, from a machine-learned potential, ±0.5 kcal/mol)

CC(N)[Si](C)(C)C + hydrogen peroxide (OO) -> C[Si](C)(C)C(N)O + methanol (CO): ΔH -50.9 kcal/mol
  broken: C-C in CC(N)[Si](C)(C)C 76.2, O-O in hydrogen peroxide (OO) 50.1
  formed: C-O in C[Si](C)(C)C(N)O 85.4, C-O in methanol (CO) 91.8